Computed conformers (isolated molecules, atoms numbered as in the SMILES, hydrogens last, ±0.004 eV)

CC(=O)[C@H]1C[C@H]2[C@@H]1CC[C@@H]2P(C)C:

conformer: shape, ΔE (eV)
1: C1-C2-C4-C5 178°; C9-C10-P11-C12 172°, 0.000
2: C1-C2-C4-C5 177°; C9-C10-P11-C12 175°, 0.060
3: C1-C2-C4-C5 -37°; C9-C10-P11-C12 172°, 0.081
4: C1-C2-C4-C5 176°; C9-C10-P11-C12 71°, 0.089

N#C[C@H]1CN([N+](=O)[O-])CCO1:

1: C4-N5-N6-O7 -158°, 0.000
2: C4-N5-N6-O7 158°, 0.029
3: C4-N5-N6-O7 23°, 0.045
4: C4-N5-N6-O7 -28°, 0.076
5: C4-N5-N6-O7 -19°, 0.240

CS(=O)(=O)c1ncncc1CCNN:

1: C1-S2-C5-N6 3°; C9-C10-C11-C12 -86°; C10-C11-C12-N13 60°; C11-C12-N13-N14 72°; C12-N13-N14-H25 80°, 0.000
2: C1-S2-C5-N6 -3°; C9-C10-C11-C12 -69°; C10-C11-C12-N13 -70°; C11-C12-N13-N14 69°; C12-N13-N14-H25 -104°; hydrogen bond N14-H···O3 2.22 Å, 0.028
3: C1-S2-C5-N6 3°; C9-C10-C11-C12 -84°; C10-C11-C12-N13 68°; C11-C12-N13-N14 -178°; C12-N13-N14-H25 -30°, 0.048
4: C1-S2-C5-N6 7°; C9-C10-C11-C12 -70°; C10-C11-C12-N13 -54°; C11-C12-N13-N14 -173°; C12-N13-N14-H25 34°; hydrogen bond N13-H···O4 2.21 Å, 0.052

C1C[C@H]2CNCS[C@@H]2N1:

1: C2 on C3 equatorial; N9 on C8 equatorial, 0.000
2: C2 on C3 equatorial; N9 on C8 equatorial, 0.141
3: differs in other angles, 0.190
4: differs in other angles, 0.239
5: differs in other angles, 0.310

CCOC(=O)c1ccc2c(c1[N+](=O)[O-])C[C@H](Br)CC2:

1: C1-C2-O3-C4 -178°; C2-O3-C4-O5 -6°; O3-C4-C6-C7 152°; C10-C11-N12-O13 -68°, 0.000
2: C1-C2-O3-C4 84°; C2-O3-C4-O5 -4°; O3-C4-C6-C7 154°; C10-C11-N12-O13 108°, 0.020
3: C1-C2-O3-C4 -84°; C2-O3-C4-O5 3°; O3-C4-C6-C7 -160°; C10-C11-N12-O13 -103°, 0.038
4: C1-C2-O3-C4 -82°; C2-O3-C4-O5 -6°; O3-C4-C6-C7 157°; C10-C11-N12-O13 -77°, 0.039
5: C1-C2-O3-C4 -180°; C2-O3-C4-O5 0°; O3-C4-C6-C7 14°; C10-C11-N12-O13 -100°, 0.065

CP(C)CC(=O)C(=O)C[S@](C)=O:

1: C1-P2-C4-C5 -171°; P2-C4-C5-O6 6°; C4-C5-C7-O8 34°; C5-C7-C9-S10 83°; C7-C9-S10-C11 74°, 0.000
2: C1-P2-C4-C5 -175°; P2-C4-C5-O6 107°; C4-C5-C7-O8 -29°; C5-C7-C9-S10 -85°; C7-C9-S10-C11 173°, 0.003
3: C1-P2-C4-C5 65°; P2-C4-C5-O6 -32°; C4-C5-C7-O8 35°; C5-C7-C9-S10 85°; C7-C9-S10-C11 74°, 0.025
4: C1-P2-C4-C5 173°; P2-C4-C5-O6 -2°; C4-C5-C7-O8 35°; C5-C7-C9-S10 85°; C7-C9-S10-C11 75°, 0.032
5: C1-P2-C4-C5 -179°; P2-C4-C5-O6 -91°; C4-C5-C7-O8 16°; C5-C7-C9-S10 -89°; C7-C9-S10-C11 -76°, 0.042